Computed heats of reaction (isolated molecules, 298.15 K, machine-learned potential, ±0.6 kcal/mol):

reaction: type, ΔH (kcal/mol)
N#CCC1CC(=O)OC1=O + O (water) -> NC(=O)CC1CC(=O)OC1=O: addition of water to the C≡N bond, -21.2
N#CCC1CC(=O)OC1=O + ClCl (chlorine) -> N#CCC1(Cl)CC(=O)OC1=O + Cl (hydrogen chloride): chlorination of a saturated carbon, -25.2
N#CCC1CC(=O)OC1=O + C (methane) -> C#N (hydrogen cyanide) + CCC1CC(=O)OC1=O: exchange of groups with methane, 6.7
N#CCC1CC(=O)OC1=O + ClCl (chlorine) -> N#CC(Cl)C1CC(=O)OC1=O + Cl (hydrogen chloride): chlorination of a saturated carbon, -23.2
N#CCC1CC(=O)OC1=O + C (methane) -> CC#N (acetonitrile) + CC1CC(=O)OC1=O: exchange of groups with methane, -1.1